Relaxed molecules: computed positions (Å); atoms in the order of the SMILES, hydrogens last

C=C[C@H](S/C=C\c1ccncc1)N(C)C

atom,x (Å),y (Å),z (Å)
C1,1.922,-2.628,-2.414
C2,0.723,-2.121,-2.136
C3,0.040,-2.224,-0.804
S4,-0.916,-0.661,-0.437
C5,0.249,0.570,-0.841
C6,0.192,1.889,-0.578
C7,-0.816,2.664,0.138
C8,-0.540,4.005,0.429
C9,-1.465,4.770,1.119
N10,-2.647,4.307,1.539
C11,-2.915,3.030,1.255
C12,-2.055,2.181,0.569
N13,0.876,-2.702,0.259
C14,1.870,-1.750,0.730
C15,0.104,-3.218,1.376
H16,2.332,-2.549,-3.410
H17,2.502,-3.141,-1.661
H18,0.148,-1.626,-2.909
H19,-0.788,-2.929,-0.908
H20,1.107,0.202,-1.389
H21,1.034,2.469,-0.938
H22,0.399,4.445,0.118
H23,-1.253,5.806,1.348
H24,-3.877,2.663,1.591
H25,-2.368,1.167,0.376
H26,1.413,-0.909,1.266
H27,2.550,-2.265,1.406
H28,2.446,-1.358,-0.104
H29,0.783,-3.676,2.094
H30,-0.464,-2.430,1.888
H31,-0.589,-3.981,1.025

NC(=C=O)CCc1ccccc1

atom,x (Å),y (Å),z (Å)
N1,-1.557,1.412,-2.065
C2,-1.550,0.084,-1.514
C3,-1.020,-0.909,-2.204
O4,-0.550,-1.777,-2.826
C5,-2.068,-0.129,-0.122
C6,-1.249,0.640,0.926
C7,0.183,0.189,0.961
C8,0.533,-1.015,1.573
C9,1.845,-1.471,1.556
C10,2.835,-0.725,0.923
C11,2.501,0.479,0.314
C12,1.184,0.930,0.334
H13,-0.639,1.725,-2.344
H14,-2.187,1.506,-2.848
H15,-2.056,-1.196,0.113
H16,-3.108,0.203,-0.075
H17,-1.712,0.499,1.904
H18,-1.298,1.703,0.689
H19,-0.232,-1.601,2.069
H20,2.097,-2.407,2.036
H21,3.856,-1.078,0.908
H22,3.264,1.068,-0.175
H23,0.928,1.870,-0.137

CC(=O)Oc1cc(C(F)F)no1

atom,x (Å),y (Å),z (Å)
C1,1.008,2.412,-2.514
C2,0.951,1.506,-1.329
O3,1.791,1.343,-0.498
O4,-0.263,0.846,-1.317
C5,-0.523,-0.033,-0.333
C6,0.108,-0.495,0.775
C7,-0.846,-1.415,1.280
C8,-0.761,-2.271,2.497
F9,0.321,-3.084,2.413
F10,-0.588,-1.495,3.595
N11,-1.928,-1.492,0.550
O12,-1.724,-0.598,-0.496
H13,0.182,3.120,-2.473
H14,0.898,1.827,-3.424
H15,1.956,2.936,-2.515
H16,1.071,-0.230,1.159
H17,-1.653,-2.877,2.627

COc1ccccn1

atom,x (Å),y (Å),z (Å)
C1,-1.223,-0.527,-2.308
O2,0.094,-0.352,-1.793
C3,0.184,-0.084,-0.477
C4,1.478,0.093,0.036
C5,1.603,0.365,1.380
C6,0.451,0.455,2.168
C7,-0.770,0.263,1.556
N8,-0.915,-0.004,0.247
H9,-1.812,0.378,-2.177
H10,-1.090,-0.746,-3.363
H11,-1.729,-1.349,-1.807
H12,2.328,0.014,-0.625
H13,2.581,0.508,1.816
H14,0.508,0.666,3.225
H15,-1.688,0.320,2.125

O=C(O)C[C@H]1C=C(c2ccc([N+](=O)[O-])cc2)C1

atom,x (Å),y (Å),z (Å)
O1,0.877,3.884,-2.427
C2,-0.223,4.001,-1.953
O3,-0.766,5.200,-1.660
C4,-1.153,2.872,-1.607
C5,-0.555,1.516,-1.916
C6,0.597,1.070,-1.043
C7,-0.073,0.021,-0.528
C8,0.239,-1.033,0.425
C9,-0.718,-2.007,0.723
C10,-0.442,-3.022,1.629
C11,0.803,-3.047,2.233
N12,1.103,-4.114,3.193
O13,2.209,-4.114,3.714
O14,0.229,-4.940,3.415
C15,1.778,-2.094,1.963
C16,1.488,-1.090,1.056
C17,-1.334,0.298,-1.324
H18,-0.111,5.864,-1.910
H19,-1.395,2.954,-0.544
H20,-2.086,3.029,-2.151
H21,-0.354,1.428,-2.984
H22,1.593,1.471,-0.915
H23,-1.684,-1.969,0.239
H24,-1.168,-3.782,1.870
H25,2.734,-2.155,2.459
H26,2.234,-0.341,0.832
H27,-1.610,-0.466,-2.051
H28,-2.211,0.568,-0.734

C=C[C@H](O/C=C/CCl)OC(F)(F)F

atom,x (Å),y (Å),z (Å)
C1,-1.630,1.176,-1.628
C2,-1.217,-0.076,-1.795
C3,-0.896,-1.000,-0.660
O4,-0.734,-0.369,0.574
C5,0.307,0.513,0.669
C6,0.468,1.251,1.763
C7,1.597,2.203,1.883
Cl8,1.005,3.906,1.880
O9,0.294,-1.704,-1.050
C10,0.466,-2.925,-0.508
F11,0.554,-2.900,0.818
F12,-0.538,-3.755,-0.817
F13,1.585,-3.429,-0.995
H14,-1.727,1.614,-0.645
H15,-1.879,1.792,-2.480
H16,-1.126,-0.516,-2.779
H17,-1.695,-1.721,-0.502
H18,0.982,0.552,-0.175
H19,-0.242,1.182,2.575
H20,2.289,2.117,1.051
H21,2.138,2.090,2.818